**Tautomers, calculated (isolated molecules, 298.15 K, ±3 kJ/mol)**

tautomer A: tautomer B | ΔH (A to B) (kJ/mol) | ΔG (A to B) (kJ/mol)
- CN(C)c1ccc2nc(C(=O)O)[nH]c2c1: CN(C)c1ccc2c(c1)=NC(C(=O)O)N=2 | 139 | 139
- CN(C)c1ccc2nc(C(=O)O)[nH]c2c1: CN(C)c1ccc2c(c1)=NC(=C(O)O)N=2 | 112 | 114
- CN(C)c1ccc2nc(C(=O)O)[nH]c2c1: CN(C)c1ccc2[nH]c(C(=O)O)nc2c1 | 2 | 4